**Computed conformers (gas phase, atoms numbered as in the SMILES, hydrogens last, machine-learned potential, ±0.1 kcal/mol)**

O=C(CCl)c1cccc([N+](=O)[O-])c1

| conformer | shape | energy above the lowest (kcal/mol) |
| --- | --- | --- |
| 1 | O1-C2-C3-Cl4 -115°; O1-C2-C5-C6 8°; C8-C9-N10-O11 -177° | 0.00 |
| 2 | O1-C2-C3-Cl4 -113°; O1-C2-C5-C6 -174°; C8-C9-N10-O11 -179° | 0.48 |
| 3 | O1-C2-C3-Cl4 0°; O1-C2-C5-C6 0°; C8-C9-N10-O11 -180° | 0.87 |
| 4 | O1-C2-C3-Cl4 0°; O1-C2-C5-C6 179°; C8-C9-N10-O11 -180° | 1.67 |

O=C(CF)c1cccc(-c2ccccc2)c1

| conformer | shape | energy above the lowest (kcal/mol) |
| --- | --- | --- |
| 1 | O1-C2-C3-F4 139°; O1-C2-C5-C6 -12°; C8-C9-C10-C11 -141° | 0.00 |
| 2 | O1-C2-C3-F4 143°; O1-C2-C5-C6 163°; C8-C9-C10-C11 -142° | 0.17 |
| 3 | O1-C2-C3-F4 0°; O1-C2-C5-C6 -179°; C8-C9-C10-C11 -143° | 0.49 |

O=C(CF)c1cccc(C2CC2)c1

| conformer | shape | energy above the lowest (kcal/mol) |
| --- | --- | --- |
| 1 | O1-C2-C3-F4 139°; O1-C2-C5-C6 166°; C8-C9-C10-C11 -144° | 0.00 |
| 2 | O1-C2-C3-F4 -140°; O1-C2-C5-C6 13°; C8-C9-C10-C11 35° | 0.28 |
| 3 | O1-C2-C3-F4 139°; O1-C2-C5-C6 -14°; C8-C9-C10-C11 -59° | 1.06 |
| 4 | O1-C2-C3-F4 141°; O1-C2-C5-C6 164°; C8-C9-C10-C11 -127° | 1.17 |
| 5 | O1-C2-C3-F4 0°; O1-C2-C5-C6 0°; C8-C9-C10-C11 127° | 1.43 |

O=C(CF)c1cccc(CO)c1

| conformer | shape | energy above the lowest (kcal/mol) |
| --- | --- | --- |
| 1 | O1-C2-C3-F4 141°; O1-C2-C5-C6 165°; C8-C9-C10-O11 -48°; C9-C10-O11-H20 -59° | 0.00 |
| 2 | O1-C2-C3-F4 0°; O1-C2-C5-C6 1°; C8-C9-C10-O11 -126°; C9-C10-O11-H20 60° | 0.40 |
| 3 | O1-C2-C3-F4 0°; O1-C2-C5-C6 0°; C8-C9-C10-O11 -168°; C9-C10-O11-H20 -174° | 0.63 |
| 4 | O1-C2-C3-F4 139°; O1-C2-C5-C6 165°; C8-C9-C10-O11 -23°; C9-C10-O11-H20 173° | 0.67 |
| 5 | O1-C2-C3-F4 -139°; O1-C2-C5-C6 11°; C8-C9-C10-O11 -7°; C9-C10-O11-H20 176° | 0.77 |